## Geometry (computed, isolated molecules, Å, at the energy minimum)

18
C5H6N4O2S
N 1.5172 0.2632 -1.6569
N -1.5053 0.4446 1.1759
N 0.7491 1.3238 -1.5722
C 1.2841 -0.7581 -0.8078
H -0.9601 -2.2882 0.9990
H -1.9531 1.3320 1.3214
O -1.7079 2.8980 0.2302
C 0.2947 -0.7649 0.1662
C 0.0617 -1.9159 1.0943
C -0.5101 0.3816 0.2660
H 3.0130 -1.5607 -2.0128
C -0.2095 1.3916 -0.6728
S 2.3503 -2.1390 -1.0045
H 0.2164 -1.6151 2.1329
N -0.9691 2.6502 -0.7299
H 0.7356 -2.7422 0.8886
H -1.5696 -0.2693 1.8752
O -0.8372 3.3687 -1.6928
SMILES: Cc1c(S)nnc([N+](=O)[O-])c1N

23
C11H10ClN
C -0.7228 1.1101 -0.9894
C -0.6726 0.8801 2.3747
H -2.6472 0.9187 3.4873
H -1.8421 2.2279 -2.4521
H 0.9812 -1.7391 -1.6055
C -0.8999 0.5022 -3.2980
H 0.7571 1.7750 1.1314
C 0.5935 -0.3065 0.6150
C -1.2174 1.3679 -2.2633
Cl -1.4970 0.8229 -4.8904
H 0.8050 -1.4805 2.9717
H 1.6324 -2.8753 2.2665
H 2.4673 -1.3291 2.3760
H 0.1275 -1.2799 -3.8996
C -1.7233 0.8994 2.9646
C -0.1077 -0.6198 -3.0781
H -0.9918 1.7805 -0.1851
C 0.5874 0.8247 1.6362
C 1.4988 -1.8003 2.1916
H 1.4101 0.6830 2.3354
C 0.0748 -0.0077 -0.7433
N 1.0161 -1.4836 0.8571
C 0.3705 -0.8708 -1.8028
SMILES: C#CC/C(=N\C)c1ccc(Cl)cc1

18
C6H8ClN3
C -1.9980 -0.5262 0.5518
Cl 2.6618 2.2147 -3.2059
N 0.3987 1.2999 -2.3131
C 1.6944 1.3616 -2.0575
H 2.1114 -0.2180 0.7106
H -2.4016 -0.8141 -0.4167
N -0.5631 -0.7315 0.5872
H 0.9126 -1.5878 1.8053
C 1.5829 0.1858 -0.1406
N 2.3315 0.8526 -1.0168
H -2.2807 0.5139 0.7520
C 0.2004 0.0078 -0.2970
H -2.4577 -1.1630 1.3019
H 0.2490 -0.0703 2.4395
C 0.0074 -0.9905 1.8948
H -0.7083 -1.5626 2.4777
H -1.3996 0.5962 -1.6428
C -0.3412 0.6316 -1.4304
SMILES: CN(C)c1cnc(Cl)nc1

38
C7H19BClN5O4S
C -1.8817 2.1599 -1.5924
H -3.6238 0.3961 1.2210
H 2.0044 -1.0202 -2.7177
C -2.8024 0.1995 1.9048
O 3.8742 -3.0534 -0.4017
B -1.3077 0.3623 0.0075
N -2.5293 1.3649 2.6623
H 1.3306 -2.7924 -1.4898
H 4.1176 -1.0477 -1.5748
H -0.9638 1.8703 -2.1008
C -0.1288 -0.3503 -0.8055
H -0.1956 -2.0852 0.3114
N -3.0642 1.8251 -2.3230
N 0.4293 -1.4288 -0.1298
H 2.3872 -1.2282 1.9776
S 2.7194 -2.6679 0.3451
H 1.5002 1.0016 -0.5504
O 1.9653 -3.6189 1.0961
H -1.8646 3.2306 -1.4058
C 1.0923 0.3748 -1.3471
H 3.6889 0.5042 -1.8430
H -1.3468 2.1511 4.1869
O -1.9133 1.5330 -0.3102
Cl -1.0981 -0.9626 -2.3940
H -3.4160 2.5990 -2.8623
H -0.4805 0.9870 3.1669
H 3.5306 -0.6989 0.8467
C 2.0950 -0.7460 -1.6658
H -1.6947 0.4304 4.3229
H -2.3846 2.1516 2.0461
C 1.5756 -1.9507 -0.8354
N 3.4535 -0.3268 -1.3154
O -1.6775 -0.2968 1.1287
H -2.9295 1.0188 -2.9143
N 3.1548 -1.4849 1.3719
H 0.8810 0.9928 -2.2136
H -3.0506 -0.6203 2.5742
C -1.4463 1.2269 3.6225
SMILES: CNCOB(OCN)[C@@]1(Cl)C[C@@H](N)[C@@H](S(N)(=O)=O)N1

38
C7H19BClN5O4S
O 4.0865 -1.6934 0.6151
N 4.2644 -2.0076 -1.8194
H 1.1331 -1.2363 -3.7963
H -0.5308 0.0933 -2.4208
H -2.5244 0.4338 2.8386
O -0.6423 0.1464 2.0311
C 1.6166 -0.2009 -2.1205
N -1.1873 1.6575 3.8067
C -1.4885 0.4253 3.1698
O -2.3423 0.6999 0.5052
H -2.3058 0.5863 -1.5642
H -1.3194 -0.3920 3.8647
C -1.3974 2.8336 2.9771
H -3.4025 -1.3475 -0.8230
H -2.4403 2.8634 2.6663
H -0.7753 2.8539 2.0763
N 1.2623 -0.3032 0.2084
N -3.9141 -0.4764 -0.8718
H -1.1892 3.7264 3.5617
C 0.0049 -0.2011 -0.3133
N 1.5944 -1.4235 -2.9157
H 5.0386 -1.3626 -1.7727
H 0.2892 1.4492 -1.6197
H -4.6160 -0.4632 -0.1467
C 2.3259 -0.3884 -0.7568
S 3.2713 -1.9190 -0.5367
O 2.3685 -3.0162 -0.5983
H 1.3974 -0.5359 1.1785
C -3.0312 0.6281 -0.7581
Cl -0.8632 -2.0239 -0.6621
H 3.7309 -1.9937 -2.6843
C 0.2377 0.3603 -1.7034
H 2.1612 0.5428 -2.6996
H -3.5944 1.5547 -0.8277
H 1.0569 -2.1413 -2.4396
H -0.2491 1.6409 4.1803
H 3.0697 0.3928 -0.5837
B -1.0962 0.2375 0.7547
SMILES: CNCOB(OCN)[C@@]1(Cl)C[C@H](N)[C@H](S(N)(=O)=O)N1

24
C6H12N2O4
H -0.8399 -1.6046 0.4303
C -1.4723 1.9178 1.6889
O -0.4771 1.6796 -0.5257
C -0.7781 0.5096 -1.0955
H -0.4652 0.7664 3.0019
N -0.5124 1.0337 2.0357
H 2.9923 -0.3585 -0.6698
H -2.4943 2.0658 -0.1808
O -1.8877 0.0775 -1.2723
H 2.7748 -1.5182 0.6434
O 0.2087 -1.2191 -2.4202
N 1.0037 -0.7926 -0.1831
C 0.2023 -1.9020 0.3302
C -1.5175 2.3161 0.2230
H 2.5124 -2.0307 -1.0346
H 0.2576 -2.7832 -0.3161
H 0.5762 -2.1700 1.3165
H -1.3475 3.3852 0.1497
H 0.1655 0.6739 1.3788
H 1.2313 0.4260 -1.8258
O -2.2789 2.3986 2.4600
H -0.7367 -1.4053 -2.3731
C 2.3971 -1.2024 -0.3272
C 0.4854 -0.2636 -1.4341
SMILES: CN(C)[C@@H](O)C(=O)OCC(N)=O